# Conformers (calculated, isolated molecules, atoms numbered as in the SMILES, hydrogens last, machine-learned potential, ±0.1 kcal/mol)

## CC(=O)C[C@H]1NC(=O)[C@H]1C=O

conformer,shape,ΔE (kcal/mol)
1,C1-C2-C4-C5 178°; C2-C4-C5-N6 65°; C7-C9-C10-O11 128°,0.00
2,C1-C2-C4-C5 163°; C2-C4-C5-N6 -170°; C7-C9-C10-O11 111°,0.17

## CS(=O)(=O)[C@H]1CCNCS1

conformer,shape,ΔE (kcal/mol)
1,C1-S2-C5-C6 172°; S2 on C5 axial,0.00
2,C1-S2-C5-C6 178°; S2 on C5 equatorial,2.35
3,C1-S2-C5-C6 173°; hydrogen bond N8-H···O3 2.17 Å,3.07
4,C1-S2-C5-C6 -89°; S2 on C5 axial,4.23
5,C1-S2-C5-C6 180°,4.75

## CS[C@H](Br)CP(C)C

conformer,shape,ΔE (kcal/mol)
1,C1-S2-C3-Br4 -66°; S2-C3-C5-P6 -69°; C3-C5-P6-C7 -165°,0.00
2,C1-S2-C3-Br4 67°; S2-C3-C5-P6 -64°; C3-C5-P6-C7 -163°,0.35
3,C1-S2-C3-Br4 -64°; S2-C3-C5-P6 -172°; C3-C5-P6-C7 158°,0.41
4,C1-S2-C3-Br4 -63°; S2-C3-C5-P6 -170°; C3-C5-P6-C7 75°,1.09
5,C1-S2-C3-Br4 -69°; S2-C3-C5-P6 50°; C3-C5-P6-C7 -170°,1.54

## N#CCCO/C=C/C1CCC1

conformer,shape,ΔE (kcal/mol)
1,C2-C3-C4-O5 -180°; C3-C4-O5-C6 -180°; C4-O5-C6-C7 0°; C6-C7-C8-C9 -130°,0.00
2,C2-C3-C4-O5 180°; C3-C4-O5-C6 -77°; C4-O5-C6-C7 153°; C6-C7-C8-C9 -126°,2.05
3,C2-C3-C4-O5 -180°; C3-C4-O5-C6 -180°; C4-O5-C6-C7 0°; C6-C7-C8-C9 54°,2.44
4,C2-C3-C4-O5 -66°; C3-C4-O5-C6 179°; C4-O5-C6-C7 2°; C6-C7-C8-C9 -58°,2.97
5,C2-C3-C4-O5 180°; C3-C4-O5-C6 -80°; C4-O5-C6-C7 -1°; C6-C7-C8-C9 -54°,3.49

## CSCNC1CCCC1

conformer,shape,ΔE (kcal/mol)
1,C1-S2-C3-N4 60°; S2-C3-N4-C5 54°; C3-N4-C5-C6 -180°,0.00
2,C1-S2-C3-N4 65°; S2-C3-N4-C5 176°; C3-N4-C5-C6 77°,0.58
3,C1-S2-C3-N4 66°; S2-C3-N4-C5 175°; C3-N4-C5-C6 -174°,1.00
4,C1-S2-C3-N4 -62°; S2-C3-N4-C5 -98°; C3-N4-C5-C6 71°,1.47
5,C1-S2-C3-N4 65°; S2-C3-N4-C5 -179°; C3-N4-C5-C6 180°,1.62

## Nc1cccc(Oc2cnc(OC/C=N/O)s2)c1

conformer,shape,ΔE (kcal/mol)
1,H19-N1-C2-C3 -26°; C5-C6-O7-C8 -169°; C6-O7-C8-C9 -110°; N10-C11-O12-C13 1°; C11-O12-C13-C14 -78°,0.00
2,H19-N1-C2-C3 26°; C5-C6-O7-C8 -16°; C6-O7-C8-C9 112°; N10-C11-O12-C13 0°; C11-O12-C13-C14 175°,0.27
3,H19-N1-C2-C3 -26°; C5-C6-O7-C8 -166°; C6-O7-C8-C9 -110°; N10-C11-O12-C13 -1°; C11-O12-C13-C14 -175°,0.27
4,H19-N1-C2-C3 -25°; C5-C6-O7-C8 111°; C6-O7-C8-C9 -10°; N10-C11-O12-C13 1°; C11-O12-C13-C14 -77°,1.80